**Deprotonation enthalpies of O=CCCc1ccc(Cl)cc1 (computed, isolated molecules, 298.15 K, from a machine-learned potential, ±0.5 kcal/mol)**

ion formed: atom, deprotonation enthalpy (kcal/mol)
O=C[CH-]Cc1ccc(Cl)cc1: C, 354.6